Calculated positions (Å), relaxed molecules. Atoms in the order of the SMILES, hydrogens last

O1: at (-1.291, -2.077, 0.972)
C2: at (-0.290, -1.814, -0.006)
C3: at (-0.315, -0.375, -0.436)
C4: at (-0.607, 0.023, -1.674)
Cl5: at (-0.946, -1.047, -2.994)
C6: at (-0.018, 0.613, 0.632)
C7: at (1.421, 0.952, 0.932)
C8: at (0.504, 1.986, 0.337)
H9: at (-2.145, -1.972, 0.547)
H10: at (-0.393, -2.480, -0.861)
H11: at (0.658, -2.028, 0.487)
H12: at (-0.658, 1.061, -1.959)
H13: at (-0.654, 0.516, 1.501)
H14: at (1.714, 1.056, 1.964)
H15: at (2.171, 0.529, 0.279)
H16: at (0.171, 2.794, 0.969)
H17: at (0.677, 2.260, -0.692)

Bonds of each atom but hydrogen, with their lengths:
O1: C2 1.424, H9 0.960
C2: O1 1.424, C3 1.502, H10 1.089, H11 1.090
C3: C2 1.502, C4 1.333, C6 1.485
C4: C3 1.333, Cl5 1.733, H12 1.078
Cl5: C4 1.733
C6: C3 1.485, C7 1.509, C8 1.498, H13 1.081
C7: C6 1.509, C8 1.505, H14 1.078, H15 1.081
C8: C6 1.498, C7 1.505, H16 1.079, H17 1.079

Double bond: C3=C4

SMILES: OC/C(=C\Cl)C1CC1

---

C1: at (-1.921, -2.362, -1.899)
C2: at (-1.861, -1.608, -0.608)
O3: at (-2.597, -0.706, -0.289)
O4: at (-0.853, -2.044, 0.169)
C5: at (-0.716, -1.332, 1.415)
N6: at (-0.250, -0.004, 1.231)
C7: at (1.082, 0.271, 1.180)
O8: at (1.953, -0.543, 1.437)
C9: at (1.431, 1.675, 0.734)
N10: at (0.273, 2.571, 0.737)
Si11: at (2.126, 1.499, -1.022)
H12: at (-1.820, -3.430, -1.719)
H13: at (-2.856, -2.143, -2.402)
H14: at (-1.087, -2.049, -2.525)
H15: at (-1.681, -1.321, 1.912)
H16: at (0.025, -1.893, 1.972)
H17: at (-0.881, 0.705, 0.890)
H18: at (2.256, 1.996, 1.378)
H19: at (0.433, 3.381, 0.155)
H20: at (0.079, 2.908, 1.670)
H21: at (2.165, 2.855, -1.612)
H22: at (3.478, 0.924, -0.987)
H23: at (1.220, 0.650, -1.818)

Bonds of each atom but hydrogen, with their lengths:
C1: C2 1.496, H12 1.088, H13 1.084, H14 1.089
C2: C1 1.496, O3 1.207, O4 1.345
O3: C2 1.207
O4: C2 1.345, C5 1.442
C5: O4 1.442, N6 1.419, H15 1.086, H16 1.084
N6: C5 1.419, C7 1.361, H17 1.009
C7: N6 1.361, O8 1.220, C9 1.514
O8: C7 1.220
C9: C7 1.514, N10 1.464, Si11 1.897, H18 1.095
N10: C9 1.464, H19 1.010, H20 1.011
Si11: C9 1.897, H21 1.479, H22 1.470, H23 1.475

Double bonds: C2=O3, C7=O8

SMILES: CC(=O)OCNC(=O)[C@H](N)[SiH3]